## Geometry (computed, isolated molecules, Å, at the energy minimum)

20
C5H8BNO5
C -0.573 -1.202 0.076
N 2.143 2.144 0.749
C -0.578 -0.742 -1.183
H 1.823 -0.276 -0.455
H -1.330 -1.056 -1.894
H -0.278 3.095 0.720
C 1.392 0.555 -1.013
H -3.204 -3.255 -0.011
B -1.657 -2.217 0.511
O 3.213 1.568 0.577
H 2.135 0.893 -1.731
O 1.956 3.048 1.545
H 0.176 -0.852 0.777
H -1.075 -2.393 2.374
O -2.583 -2.635 -0.399
H -0.972 1.954 -0.588
O 0.276 0.130 -1.769
O -1.746 -2.726 1.780
C 1.028 1.682 -0.088
C -0.147 2.284 0.023
SMILES: C=C(CO/C=C/B(O)O)[N+](=O)[O-]

20
C5H8BNO5
H -0.298 1.988 -0.764
H -1.817 0.606 -1.632
C 0.663 1.739 1.133
B 0.854 0.917 2.444
H -0.391 -0.501 1.996
C -1.489 -0.189 -0.958
C 0.215 -0.636 -2.761
O 0.208 -0.252 2.706
O -0.653 -2.522 0.036
C -0.403 -0.963 -1.633
O 0.977 -2.808 -1.366
H 1.250 2.633 0.967
H -2.331 -0.829 -0.717
O -1.052 0.363 0.275
H -0.072 0.262 -3.286
O 1.733 1.401 3.368
H 1.783 0.822 4.132
N 0.014 -2.196 -0.936
H 0.999 -1.259 -3.161
C -0.191 1.424 0.158
SMILES: C=C(CO/C=C\B(O)O)[N+](=O)[O-]

28
C11H12BFO3
O -3.109 -3.486 2.242
H -0.069 -0.815 -0.878
O -2.897 -4.764 0.299
F 4.981 2.250 0.940
H -3.511 -4.306 2.535
H -1.658 -2.401 -0.742
H -2.199 -1.151 2.012
H -1.637 -0.189 -1.430
H 3.980 3.402 -1.140
C 3.311 2.714 -0.644
O -1.295 -0.062 0.599
C -1.855 -1.223 0.988
C 2.931 1.123 1.139
H 3.302 0.610 2.013
C 2.028 2.477 -1.116
C -0.806 -0.019 -0.743
C -2.010 -2.354 0.281
C -0.893 2.249 -1.660
C -0.193 1.329 -0.987
H -2.579 -4.765 -0.603
H 1.696 2.982 -2.012
C 3.738 2.031 0.481
H 1.003 0.204 1.172
H -0.513 3.246 -1.830
H -1.879 2.022 -2.040
C 1.173 1.574 -0.474
B -2.688 -3.573 0.946
C 1.649 0.897 0.652
SMILES: C=C(CO/C=C/B(O)O)c1ccc(F)cc1